# Computed geometry and vibrations (isolated molecules, Å, at the energy minimum)

## CS/C=C/CC(C)=O, C6H10OS

Frequencies (harmonic, cm-1): 37, 39, 72, 123, 125, 159, 203, 268, 348, 364, 399, 536, 596, 737, 775, 811, 839, 917, 971, 981, 991, 996, 1043, 1097, 1165, 1255, 1277, 1314, 1318, 1360, 1394, 1470, 1477, 1478, 1486, 1492, 1660, 1776, 3042, 3048, 3049, 3113, 3115, 3131, 3139, 3152, 3164, 3166
Zero-point energy: 385.6 kJ/mol
Entropy at 298.15 K (vibrations below 60 cm^-1 counted as 60): 425.1 J/(mol K)
Rotational constants (GHz): 4.642, 0.619, 0.606

18
CS/C=C/CC(C)=O
H -0.9271 -0.2185 1.0443
H -2.2757 -2.1126 2.0333
H 2.2134 1.3589 0.4661
C 1.1720 1.7384 -1.3417
S -0.6151 -2.5214 0.3362
H -0.8611 1.1932 -1.7445
C -0.1923 -0.8365 0.5366
C -1.4480 -2.8074 1.9089
H 0.4762 1.6814 0.6942
C 0.9238 -0.2970 0.0385
H 1.6531 -0.9306 -0.4537
H -0.1190 2.2726 -2.9589
H -0.6160 2.8919 -1.3684
O 2.1872 1.9104 -1.9775
H -0.7532 -2.7162 2.7393
C -0.1928 2.0393 -1.9018
C 1.2152 1.1746 0.0715
H -1.8405 -3.8205 1.8775

## CS/C=C\CC(C)=O, C6H10OS

Frequencies (harmonic, cm-1): 39, 48, 57, 143, 153, 164, 186, 263, 381, 435, 518, 556, 593, 710, 739, 780, 819, 912, 954, 974, 979, 999, 1043, 1076, 1169, 1235, 1276, 1301, 1354, 1378, 1396, 1469, 1478, 1481, 1488, 1492, 1649, 1773, 3041, 3044, 3052, 3112, 3118, 3144, 3154, 3159, 3164, 3181
Zero-point energy: 386.6 kJ/mol
Entropy at 298.15 K (vibrations below 60 cm^-1 counted as 60): 420.0 J/(mol K)
Rotational constants (GHz): 4.243, 0.805, 0.724

18
CS/C=C\CC(C)=O
H -2.6968 -0.5534 -2.1122
O -0.5870 -1.5765 -3.0639
C 0.6529 1.4446 2.9174
C 0.7313 -0.3599 -1.4920
H -1.8726 -0.1469 -0.5795
C 0.6178 -0.4909 1.0206
H 0.2204 0.7191 3.6024
H 0.7198 -1.0698 1.9305
S 0.0657 1.1551 1.2388
C 0.8544 -1.0550 -0.1696
C -0.5710 -0.7569 -2.1733
H 0.3194 2.4401 3.1983
C -1.8222 -0.0902 -1.6669
H 1.1267 -2.1025 -0.1901
H 1.5468 -0.6504 -2.1513
H 0.7491 0.7215 -1.3396
H -1.7923 0.9685 -1.9291
H 1.7377 1.4035 2.9594